Molecules relaxed and distorted: calculated positions (Å); atoms in the order of the SMILES, hydrogens last

C=CCc1cccc(CS(C)(=O)=O)c1

0.399 eV higher:
atom x y z
C1 0.327 -2.375 1.923
C2 -0.388 -3.113 1.026
C3 -1.295 -2.601 -0.014
C4 -1.315 -1.116 -0.132
C5 -2.278 -0.352 0.552
C6 -2.265 1.083 0.483
C7 -1.348 1.715 -0.299
C8 -0.383 0.937 -0.987
C9 0.713 1.646 -1.759
S10 1.925 2.465 -0.764
C11 2.495 1.214 0.305
O12 3.027 2.824 -1.640
O13 1.266 3.498 -0.013
C14 -0.386 -0.420 -0.864
H15 0.263 -1.281 1.900
H16 0.940 -2.802 2.690
H17 -0.265 -4.180 1.163
H18 -2.295 -2.972 0.197
H19 -0.978 -3.040 -0.941
H20 -3.024 -0.888 1.157
H21 -3.030 1.581 0.964
H22 -1.315 2.767 -0.344
H23 1.220 0.961 -2.413
H24 0.286 2.463 -2.390
H25 1.705 0.887 0.945
H26 2.874 0.372 -0.277
H27 3.250 1.685 0.933
H28 0.395 -0.986 -1.454

Relaxed:
atom x y z
C1 0.318 -2.366 1.929
C2 -0.376 -3.115 1.074
C3 -1.290 -2.599 -0.006
C4 -1.329 -1.101 -0.120
C5 -2.282 -0.352 0.563
C6 -2.290 1.037 0.474
C7 -1.339 1.697 -0.294
C8 -0.373 0.960 -0.980
C9 0.690 1.647 -1.783
S10 1.919 2.475 -0.781
C11 2.491 1.221 0.323
O12 3.000 2.839 -1.650
O13 1.255 3.480 -0.003
C14 -0.378 -0.429 -0.887
H15 0.269 -1.286 1.908
H16 0.947 -2.824 2.679
H17 -0.303 -4.195 1.139
H18 -2.299 -2.979 0.179
H19 -0.978 -3.031 -0.961
H20 -3.024 -0.859 1.167
H21 -3.039 1.607 1.006
H22 -1.332 2.775 -0.351
H23 1.233 0.956 -2.426
H24 0.297 2.460 -2.397
H25 1.670 0.897 0.955
H26 2.902 0.395 -0.251
H27 3.270 1.693 0.916
H28 0.371 -1.003 -1.421

C=CCO/C=C\C(C)=O

0.310 eV higher:
atom x y z
C1 -2.108 1.348 0.476
C2 -2.258 0.220 1.220
C3 -1.300 -0.944 1.181
O4 -0.174 -0.760 0.302
C5 0.790 0.047 0.819
C6 1.856 0.437 0.140
C7 2.182 0.223 -1.266
C8 1.299 -0.613 -2.150
O9 3.241 0.688 -1.702
H10 -1.285 1.476 -0.170
H11 -2.820 2.142 0.581
H12 -3.099 0.135 1.886
H13 -0.950 -1.201 2.124
H14 -1.812 -1.850 0.789
H15 0.661 0.338 1.874
H16 2.580 1.004 0.694
H17 0.289 -0.231 -2.174
H18 1.204 -1.691 -1.676
H19 1.729 -0.733 -3.103

Relaxed:
atom x y z
C1 -2.100 1.341 0.511
C2 -2.246 0.224 1.217
C3 -1.314 -0.945 1.173
O4 -0.201 -0.743 0.312
C5 0.779 0.025 0.831
C6 1.858 0.438 0.152
C7 2.205 0.188 -1.259
C8 1.303 -0.658 -2.118
O9 3.228 0.673 -1.710
H10 -1.266 1.482 -0.162
H11 -2.818 2.143 0.594
H12 -3.092 0.107 1.885
H13 -0.960 -1.189 2.180
H14 -1.827 -1.824 0.786
H15 0.648 0.301 1.873
H16 2.576 1.037 0.694
H17 0.305 -0.224 -2.166
H18 1.191 -1.650 -1.681
H19 1.734 -0.728 -3.111

O=C(/C=C/CO)Cc1ccc(Cl)cc1

Relaxed:
atom x y z
O1 -1.190 0.529 2.605
C2 -0.352 0.661 1.737
C3 -0.547 1.548 0.562
C4 -1.643 2.302 0.447
C5 -1.928 3.218 -0.697
O6 -0.974 3.167 -1.737
C7 0.955 -0.109 1.776
C8 0.993 -1.120 0.657
C9 1.895 -1.006 -0.398
C10 1.903 -1.930 -1.438
C11 0.992 -2.976 -1.418
Cl12 0.994 -4.133 -2.705
C13 0.079 -3.110 -0.379
C14 0.084 -2.180 0.651
H15 0.231 1.579 -0.188
H16 -2.388 2.248 1.233
H17 -2.935 3.013 -1.071
H18 -1.933 4.250 -0.340
H19 -1.012 2.293 -2.132
H20 1.024 -0.597 2.747
H21 1.787 0.589 1.670
H22 2.607 -0.191 -0.408
H23 2.605 -1.843 -2.254
H24 -0.620 -3.933 -0.381
H25 -0.628 -2.275 1.459

0.346 eV higher:
atom x y z
O1 -1.190 0.529 2.605
C2 -0.352 0.661 1.737
C3 -0.547 1.548 0.562
C4 -1.568 2.307 0.368
C5 -1.928 3.218 -0.697
O6 -0.974 3.167 -1.737
C7 0.955 -0.109 1.776
C8 0.993 -1.120 0.657
C9 1.895 -1.006 -0.398
C10 1.903 -1.930 -1.438
C11 0.992 -2.976 -1.418
Cl12 0.994 -4.133 -2.705
C13 0.079 -3.110 -0.379
C14 0.084 -2.180 0.651
H15 0.231 1.579 -0.188
H16 -2.388 2.248 1.233
H17 -2.935 3.013 -1.071
H18 -1.933 4.250 -0.340
H19 -1.012 2.293 -2.132
H20 1.024 -0.597 2.747
H21 1.787 0.589 1.670
H22 2.607 -0.191 -0.408
H23 2.605 -1.843 -2.254
H24 -0.620 -3.933 -0.381
H25 -0.628 -2.275 1.459

CC(=O)C[C@@H](O)[C@@H](O)CBr

Relaxed:
atom x y z
C1 0.513 -3.310 0.756
C2 -0.300 -2.051 0.645
O3 -1.501 -2.049 0.843
C4 0.447 -0.790 0.283
C5 -0.480 0.367 -0.047
O6 -1.286 0.719 1.061
C7 0.312 1.611 -0.423
O8 1.104 1.260 -1.539
C9 -0.635 2.749 -0.734
Br10 0.379 4.336 -1.239
H11 1.356 -3.153 1.430
H12 -0.108 -4.126 1.115
H13 0.926 -3.562 -0.221
H14 1.116 -0.992 -0.554
H15 1.080 -0.522 1.135
H16 -1.104 0.089 -0.903
H17 -1.802 -0.069 1.265
H18 0.941 1.894 0.429
H19 1.537 2.063 -1.849
H20 -1.227 3.020 0.131
H21 -1.268 2.515 -1.584

4.314 eV higher:
atom x y z
C1 0.535 -3.253 0.735
C2 -0.372 -2.115 0.536
O3 -1.555 -2.081 0.802
C4 0.444 -0.880 0.254
C5 -0.452 0.449 0.047
O6 -1.291 0.653 0.992
C7 0.348 1.608 -0.470
O8 1.001 1.204 -1.576
C9 -0.741 2.738 -0.809
Br10 0.365 4.389 -1.109
H11 1.354 -3.228 1.529
H12 -0.054 -4.194 1.103
H13 0.931 -3.481 -0.121
H14 1.056 -1.161 -0.619
H15 1.039 -0.529 1.184
H16 -1.218 0.193 -0.956
H17 -1.912 0.068 1.241
H18 1.109 1.858 0.377
H19 1.481 2.113 -1.997
H20 -1.215 3.006 0.162
H21 -1.156 2.430 -1.522

[N-]=[N+]=CBr

0.238 eV higher:
atom x y z
N1 -1.251 -0.695 -1.352
N2 -0.623 -0.116 -0.609
C3 0.165 0.339 0.338
Br4 1.844 -0.678 0.629
H5 -0.099 1.156 0.894

Relaxed:
atom x y z
N1 -1.298 -0.597 -1.364
N2 -0.608 -0.182 -0.556
C3 0.188 0.268 0.353
Br4 1.799 -0.632 0.653
H5 -0.081 1.142 0.914

C=C[C@@H](O)CC(=O)CC(N)=O

0.434 eV higher:
atom x y z
C1 -2.291 -3.236 0.495
C2 -2.305 -1.923 0.281
C3 -1.252 -0.977 0.765
O4 -0.285 -1.690 1.506
C5 -0.606 -0.258 -0.416
C6 0.392 0.793 -0.003
O7 0.702 0.921 1.068
C8 0.915 1.677 -1.112
C9 2.354 2.173 -1.026
N10 2.786 2.531 0.206
O11 3.018 2.286 -2.036
H12 -1.492 -3.695 1.057
H13 -3.081 -3.865 0.115
H14 -3.114 -1.469 -0.281
H15 -1.727 -0.222 1.404
H16 0.302 -1.026 1.882
H17 -0.083 -0.986 -1.045
H18 -1.357 0.214 -1.054
H19 0.803 1.188 -2.075
H20 0.268 2.560 -1.126
H21 3.755 2.783 0.290
H22 2.274 2.214 1.012

Relaxed:
atom x y z
C1 -2.291 -3.236 0.495
C2 -2.305 -1.923 0.281
C3 -1.252 -0.977 0.765
O4 -0.285 -1.690 1.506
C5 -0.606 -0.258 -0.416
C6 0.392 0.793 -0.003
O7 0.729 0.932 1.160
C8 0.915 1.677 -1.112
C9 2.354 2.173 -1.026
N10 2.786 2.531 0.206
O11 3.018 2.286 -2.036
H12 -1.492 -3.695 1.057
H13 -3.081 -3.865 0.115
H14 -3.114 -1.469 -0.281
H15 -1.727 -0.222 1.404
H16 0.302 -1.026 1.882
H17 -0.083 -0.986 -1.045
H18 -1.357 0.214 -1.054
H19 0.803 1.188 -2.075
H20 0.268 2.560 -1.126
H21 3.755 2.783 0.290
H22 2.274 2.214 1.012

C[Si](C)(C)C/C(=N\O)C1CCC1

0.295 eV higher:
atom x y z
C1 -1.627 -1.899 1.784
Si2 -1.594 -1.187 0.063
C3 -2.416 0.492 0.069
C4 -2.489 -2.314 -1.129
C5 0.185 -1.030 -0.562
C6 1.036 -0.109 0.246
N7 1.714 -0.449 1.278
O8 1.568 -1.828 1.557
C9 1.232 1.276 -0.172
C10 2.070 2.297 0.553
C11 2.400 2.929 -0.817
C12 1.913 1.626 -1.487
H13 -1.083 -1.259 2.479
H14 -2.655 -1.996 2.137
H15 -1.159 -2.883 1.810
H16 -1.943 1.165 0.786
H17 -3.466 0.397 0.351
H18 -2.378 0.963 -0.913
H19 -2.009 -3.291 -1.186
H20 -3.523 -2.469 -0.815
H21 -2.508 -1.890 -2.134
H22 0.142 -0.664 -1.591
H23 0.617 -2.031 -0.571
H24 2.146 -1.934 2.314
H25 0.127 1.740 -0.260
H26 1.637 2.930 1.324
H27 2.922 1.762 0.964
H28 1.735 3.759 -1.044
H29 3.427 3.235 -1.000
H30 1.350 1.701 -2.415
H31 2.730 0.916 -1.613

Relaxed:
atom x y z
C1 -1.627 -1.899 1.784
Si2 -1.594 -1.187 0.063
C3 -2.416 0.492 0.069
C4 -2.489 -2.314 -1.129
C5 0.185 -1.030 -0.562
C6 1.036 -0.109 0.246
N7 1.714 -0.449 1.278
O8 1.568 -1.828 1.557
C9 1.132 1.319 -0.180
C10 2.070 2.297 0.553
C11 2.400 2.929 -0.817
C12 1.913 1.626 -1.487
H13 -1.083 -1.259 2.479
H14 -2.655 -1.996 2.137
H15 -1.159 -2.883 1.810
H16 -1.943 1.165 0.786
H17 -3.466 0.397 0.351
H18 -2.378 0.963 -0.913
H19 -2.009 -3.291 -1.186
H20 -3.523 -2.469 -0.815
H21 -2.508 -1.890 -2.134
H22 0.142 -0.664 -1.591
H23 0.617 -2.031 -0.571
H24 2.146 -1.934 2.314
H25 0.127 1.740 -0.260
H26 1.637 2.930 1.324
H27 2.922 1.762 0.964
H28 1.735 3.759 -1.044
H29 3.427 3.235 -1.000
H30 1.350 1.701 -2.415
H31 2.730 0.916 -1.613